Proton affinities of CN(C)C(C)(O)CC1CN1, computed (isolated molecules, 298.15 K, ±2 kJ/mol):

ion formed: atom; proton affinity (kJ/mol)
C[NH+](C)C(C)(O)CC1CN1: N; 1002.2
CN(C)C(C)(O)CC1C[NH2+]1: N; 979.7